Conformers, calculated (isolated molecules, atoms numbered as in the SMILES, hydrogens last, ±0.004 eV)

CS[C@H]1NCC[C@H]2CCC[C@@H]21:

conformer	shape	energy above the lowest (eV)
1	C1-S2-C3-N4 62°; S2 on C3 equatorial; C8 on C7 equatorial; C10 on C11 equatorial	0.000
2	C1-S2-C3-N4 -75°; S2 on C3 equatorial; C8 on C7 equatorial; C10 on C11 equatorial	0.131
3	C1-S2-C3-N4 150°; S2 on C3 equatorial; C8 on C7 equatorial; C10 on C11 equatorial	0.173
4	C1-S2-C3-N4 61°	0.212
5	C1-S2-C3-N4 -61°	0.261

CS[C@H]1NCC[C@@H]2CCC[C@@H]21:

conformer	shape	energy above the lowest (eV)
1	C1-S2-C3-N4 64°; S2 on C3 equatorial; C8 on C7 axial; C10 on C11 equatorial	0.000
2	C1-S2-C3-N4 57°; S2 on C3 axial; C8 on C7 equatorial; C10 on C11 axial	0.015
3	C1-S2-C3-N4 -63°	0.119
4	C1-S2-C3-N4 65°	0.137

CS[C@H]1NCC[C@H]2O[C@H](/C=C/n3nnnc3OC(F)(F)F)C[C@H]21:

conformer	shape	energy above the lowest (eV)
1	C1-S2-C3-N4 66°; O8-C9-C10-C11 -6°; C10-C11-N12-N13 176°; N15-C16-O17-C18 1°; C16-O17-C18-F19 -61°; S2 on C3 equatorial; O8 on C7 equatorial; C22 on C23 axial	0.000
2	C1-S2-C3-N4 65°; O8-C9-C10-C11 -4°; C10-C11-N12-N13 -174°; N15-C16-O17-C18 -6°; C16-O17-C18-F19 -59°; S2 on C3 equatorial; O8 on C7 equatorial; C22 on C23 axial	0.001
3	C1-S2-C3-N4 65°; O8-C9-C10-C11 -6°; C10-C11-N12-N13 173°; N15-C16-O17-C18 5°; C16-O17-C18-F19 -63°; S2 on C3 equatorial; O8 on C7 equatorial; C22 on C23 axial	0.001
4	C1-S2-C3-N4 66°; O8-C9-C10-C11 118°; C10-C11-N12-N13 -4°; N15-C16-O17-C18 -4°; C16-O17-C18-F19 -59°; S2 on C3 equatorial; O8 on C7 equatorial; C22 on C23 axial	0.032
5	C1-S2-C3-N4 -51°; O8-C9-C10-C11 -4°; C10-C11-N12-N13 -174°; N15-C16-O17-C18 -7°; C16-O17-C18-F19 64°; S2 on C3 equatorial; O8 on C7 equatorial; C22 on C23 axial	0.038

CS[C@H]1NCC[C@H]2O[C@H](/C=C\n3nnnc3OC(F)(F)F)C[C@H]21:

conformer	shape	energy above the lowest (eV)
1	C1-S2-C3-N4 163°; O8-C9-C10-C11 -21°; C10-C11-N12-N13 -102°; N15-C16-O17-C18 20°; C16-O17-C18-F19 53°; S2 on C3 equatorial; O8 on C7 equatorial; C22 on C23 axial	0.000
2	C1-S2-C3-N4 -52°; O8-C9-C10-C11 165°; C10-C11-N12-N13 5°; N15-C16-O17-C18 1°; C16-O17-C18-F19 -62°; S2 on C3 equatorial; O8 on C7 equatorial; C22 on C23 axial	0.019
3	C1-S2-C3-N4 75°; O8-C9-C10-C11 150°; C10-C11-N12-N13 23°; N15-C16-O17-C18 1°; C16-O17-C18-F19 61°; S2 on C3 equatorial; O8 on C7 equatorial; C22 on C23 axial	0.046
4	C1-S2-C3-N4 68°; O8-C9-C10-C11 148°; C10-C11-N12-N13 25°; N15-C16-O17-C18 -3°; C16-O17-C18-F19 62°; S2 on C3 axial; O8 on C7 axial; C22 on C23 equatorial	0.094
5	C1-S2-C3-N4 -178°; O8-C9-C10-C11 166°; C10-C11-N12-N13 4°; N15-C16-O17-C18 5°; C16-O17-C18-F19 178°; S2 on C3 equatorial; O8 on C7 equatorial; C22 on C23 axial	0.108

CS[C@H]1NCC[C@H]2O[C@H](/C=C\n3nnnc3OC(F)(F)F)C[C@@H]21:

conformer	shape	energy above the lowest (eV)
1	C1-S2-C3-N4 -65°; O8-C9-C10-C11 -3°; C10-C11-N12-N13 -115°; N15-C16-O17-C18 14°; C16-O17-C18-F19 173°; S2 on C3 equatorial; O8 on C7 equatorial; C22 on C23 equatorial	0.000
2	C1-S2-C3-N4 65°; O8-C9-C10-C11 -9°; C10-C11-N12-N13 -110°; N15-C16-O17-C18 14°; C16-O17-C18-F19 -67°; S2 on C3 equatorial; O8 on C7 equatorial; C22 on C23 equatorial	0.005
3	C1-S2-C3-N4 64°; O8-C9-C10-C11 145°; C10-C11-N12-N13 25°; N15-C16-O17-C18 0°; C16-O17-C18-F19 -61°; S2 on C3 equatorial; O8 on C7 equatorial; C22 on C23 equatorial	0.028
4	C1-S2-C3-N4 64°; O8-C9-C10-C11 142°; C10-C11-N12-N13 29°; N15-C16-O17-C18 0°; C16-O17-C18-F19 -61°; S2 on C3 equatorial; O8 on C7 equatorial; C22 on C23 equatorial	0.028
5	C1-S2-C3-N4 -77°; O8-C9-C10-C11 146°; C10-C11-N12-N13 23°; N15-C16-O17-C18 -3°; C16-O17-C18-F19 62°; S2 on C3 equatorial; O8 on C7 equatorial; C22 on C23 equatorial	0.144

CS[C@H]1NCC[C@@H]2O[C@H](/C=C/n3nnnc3OC(F)(F)F)C[C@H]21:

conformer	shape	energy above the lowest (eV)
1	C1-S2-C3-N4 62°; O8-C9-C10-C11 -4°; C10-C11-N12-N13 6°; N15-C16-O17-C18 -75°; C16-O17-C18-F19 -55°; S2 on C3 axial; O8 on C7 equatorial; C22 on C23 equatorial	0.000
2	C1-S2-C3-N4 63°; O8-C9-C10-C11 120°; C10-C11-N12-N13 -173°; N15-C16-O17-C18 -3°; C16-O17-C18-F19 -179°; S2 on C3 axial; O8 on C7 equatorial; C22 on C23 equatorial	0.039
3	C1-S2-C3-N4 62°; O8-C9-C10-C11 -149°; C10-C11-N12-N13 -179°; N15-C16-O17-C18 -1°; C16-O17-C18-F19 180°; S2 on C3 axial; O8 on C7 equatorial; C22 on C23 equatorial	0.100
4	C1-S2-C3-N4 141°; O8-C9-C10-C11 -5°; C10-C11-N12-N13 2°; N15-C16-O17-C18 0°; C16-O17-C18-F19 -180°; S2 on C3 axial; O8 on C7 equatorial; C22 on C23 equatorial	0.102
5	C1-S2-C3-N4 141°; O8-C9-C10-C11 -5°; C10-C11-N12-N13 1°; N15-C16-O17-C18 5°; C16-O17-C18-F19 179°; S2 on C3 axial; O8 on C7 equatorial; C22 on C23 equatorial	0.102